## Tautomeric equilibria (computed, gas phase, 298.15 K, ±2 kJ/mol)

| tautomer A | tautomer B | ΔH (A to B) (kJ/mol) | ΔG (A to B) (kJ/mol) | B at equilibrium (%) |
| --- | --- | --- | --- | --- |
| CN(C)CN=C(O)OCC1CC1 | CN(C)CNC(=O)OCC1CC1 | -63.8 | -66.4 | >99 |
| CN(C)CN=C(O)OCF | CN(C)CNC(=O)OCF | -64.6 | -68.4 | >99 |
| CN(C)CN=C(O)OCN(C)C | CN(C)CNC(=O)OCN(C)C | -63.8 | -66.8 | >99 |
| CN(C)CN=C(O)OCS(C)(=O)=O | CN(C)CNC(=O)OCS(C)(=O)=O | -69.2 | -71.1 | >99 |
| CN(C)COC(O)=NCBr | CN(C)COC(=O)NCBr | -75.9 | -77.4 | >99 |
| CN(C)COC(O)=NC=C(O)O | CN(C)COC(=O)NCC(=O)O | -156.1 | -155.8 | >99 |
| CN(C)COC(=O)NC=C(O)O | CN(C)COC(=O)NCC(=O)O | -83.4 | -86.3 | >99 |
| CN(C)COC(O)=NCC(=O)O | CN(C)COC(=O)NCC(=O)O | -73.6 | -73.9 | >99 |
| CN(C)COC(O)=NCC(=N)O | CN(C)COC(=O)NCC(N)=O | -135.6 | -135.2 | >99 |
| CN(C)COC(O)=NC=C(N)O | CN(C)COC(=O)NCC(N)=O | -166.4 | -168.7 | >99 |
| CN(C)COC(O)=NCC(N)=O | CN(C)COC(=O)NCC(N)=O | -75.4 | -76.9 | >99 |
| CN(C)COC(=O)NC=C(N)O | CN(C)COC(=O)NCC(N)=O | -102.4 | -99.0 | >99 |
| CN(C)COC(O)=NCCO | CN(C)COC(=O)NCCO | -91.1 | -93.5 | >99 |